Calculated positions (Å) and forces (eV/Å, ±0.009), one bond to hydrogen stretched or pressed. Atoms in the order of the SMILES, hydrogens last

| molecule | bond | relaxed length (Å) | length (Å) | force on H, away from its neighbour (eV/Å) | energy above the relaxed shape (eV) |
| --- | --- | --- | --- | --- | --- |
| CC(=O)CCC=C=CC(F)(F)F | C4–H16 | 1.093 | 1.202 | -2.589 | 0.157 |
| NC(=O)C(=O)/C=C/[C@H](O)CO | O9–H17 | 0.959 | 1.151 | -5.219 | 0.621 |
| C=CC/C(Cc1cccs1)=N\O | O12–H23 | 0.961 | 1.153 | -5.231 | 0.629 |
| CC(=O)OCCCCN=[N+]=[N-] | C6–H17 | 1.091 | 1.201 | -2.613 | 0.158 |
| O/C(=C/c1ccc(F)cc1)CCCl | C3–H15 | 1.087 | 0.999 | 3.771 | 0.150 |
| C=C[C@H](O/C=C/c1ccc(F)cc1)C(F)(F)F | C2–H20 | 1.083 | 0.954 | 6.572 | 0.373 |
| CC(=O)COC(=O)/C=C\C#N | C8–H17 | 1.079 | 1.404 | -4.889 | 1.065 |

CC(=O)CCC=C=CC(F)(F)F:

atom x y z Fx Fy Fz
C1 -1.649 -0.354 2.966 0.015 -0.024 0.029
C2 -1.011 0.647 2.042 -0.023 -0.139 -0.042
O3 -0.241 1.493 2.441 0.023 0.034 -0.012
C4 -1.386 0.541 0.579 0.202 -2.185 -0.671
C5 -0.554 1.435 -0.332 0.020 -0.112 -0.026
C6 0.890 1.008 -0.358 -0.002 0.012 -0.006
C7 1.426 0.373 -1.364 0.001 0.005 0.020
C8 1.934 -0.286 -2.372 -0.010 0.000 0.008
C9 1.865 -1.775 -2.451 0.023 -0.018 -0.001
F10 3.088 -2.314 -2.557 -0.008 0.010 0.004
F11 1.179 -2.173 -3.533 -0.003 0.004 -0.006
F12 1.278 -2.322 -1.386 -0.007 0.004 -0.008
H13 -1.465 -0.079 4.000 -0.002 0.001 -0.012
H14 -1.221 -1.339 2.770 -0.005 0.022 0.005
H15 -2.719 -0.426 2.777 -0.010 0.002 -0.001
H16 -1.301 -0.609 0.241 -0.191 2.472 0.744
H17 -2.446 0.801 0.502 -0.009 -0.089 -0.032
H18 -0.961 1.399 -1.341 -0.003 0.004 0.003
H19 -0.612 2.463 0.025 -0.012 0.000 0.017
H20 1.490 1.208 0.522 -0.003 0.000 -0.007
H21 2.426 0.203 -3.201 0.003 -0.004 -0.003

NC(=O)C(=O)/C=C/[C@H](O)CO:

atom x y z Fx Fy Fz
N1 -2.918 1.590 2.667 0.008 0.014 -0.006
C2 -2.487 0.701 1.756 -0.009 -0.008 0.003
O3 -3.056 -0.327 1.439 -0.006 -0.003 -0.001
C4 -1.154 1.109 1.111 -0.010 0.000 0.002
O5 -0.640 2.167 1.419 0.012 0.019 0.010
C6 -0.596 0.156 0.139 0.026 0.019 -0.017
C7 0.551 0.435 -0.488 0.007 0.015 0.003
C8 1.215 -0.461 -1.482 -0.151 0.161 -0.129
O9 0.444 -1.600 -1.823 -4.036 1.263 -2.727
C10 2.519 -1.012 -0.925 -0.021 -0.068 0.003
O11 3.199 -1.781 -1.888 -0.006 -0.015 0.001
H12 -2.375 2.418 2.831 -0.008 -0.010 -0.002
H13 -3.791 1.435 3.135 0.009 0.000 0.001
H14 -1.143 -0.758 -0.033 -0.004 -0.024 -0.007
H15 1.055 1.370 -0.263 -0.007 0.000 0.011
H16 1.455 0.117 -2.381 0.022 0.017 0.020
H17 -0.468 -1.267 -2.441 4.162 -1.382 2.832
H18 2.287 -1.599 -0.031 0.014 -0.016 0.007
H19 3.178 -0.193 -0.643 -0.016 0.006 0.000
H20 2.574 -2.441 -2.202 0.016 0.012 -0.004

C=CC/C(Cc1cccs1)=N\O:

atom x y z Fx Fy Fz
C1 1.692 -1.434 -2.262 0.012 -0.010 -0.019
C2 1.788 -0.165 -1.870 -0.008 0.009 0.008
C3 0.655 0.607 -1.256 0.004 -0.011 -0.007
C4 0.978 0.946 0.172 -0.001 0.009 -0.053
C5 0.586 -0.020 1.253 -0.013 -0.023 0.021
C6 -0.897 -0.230 1.327 0.022 0.005 0.002
C7 -1.592 -1.396 1.162 0.000 -0.018 -0.013
C8 -3.000 -1.228 1.280 -0.009 0.029 0.014
C9 -3.346 0.068 1.529 0.023 -0.015 -0.012
S10 -1.970 1.084 1.619 -0.010 0.001 0.004
N11 1.611 1.989 0.554 0.065 0.099 0.133
O12 1.968 2.802 -0.539 2.309 3.962 2.247
H13 2.536 -1.956 -2.690 0.001 0.004 0.005
H14 0.761 -1.978 -2.177 -0.011 -0.001 0.007
H15 2.729 0.364 -1.963 0.002 0.000 0.000
H16 0.482 1.529 -1.810 -0.001 0.005 -0.010
H17 -0.256 0.008 -1.278 -0.003 0.005 -0.006
H18 1.048 -0.987 1.042 0.002 0.001 0.004
H19 0.982 0.344 2.201 -0.001 0.001 -0.019
H20 -1.106 -2.340 0.963 0.001 0.003 0.004
H21 -3.717 -2.028 1.186 -0.002 -0.004 -0.001
H22 -4.332 0.480 1.662 -0.015 0.004 0.003
H23 2.485 3.689 -0.015 -2.367 -4.053 -2.310

CC(=O)OCCCCN=[N+]=[N-]:

atom x y z Fx Fy Fz
C1 -2.545 -0.555 2.264 0.025 -0.021 -0.012
C2 -1.302 0.003 1.638 -0.015 -0.010 -0.004
O3 -0.177 -0.237 1.998 -0.007 -0.002 -0.003
O4 -1.611 0.814 0.612 0.006 -0.026 -0.007
C5 -0.517 1.439 -0.089 0.058 0.110 -0.050
C6 -0.271 0.750 -1.415 1.565 1.226 -1.152
C7 0.230 -0.686 -1.304 0.062 0.092 -0.037
C8 1.605 -0.814 -0.679 0.026 0.013 0.001
N9 2.564 -0.049 -1.510 0.011 -0.020 0.013
N10 3.705 -0.009 -1.049 -0.026 -0.009 -0.017
N11 4.787 0.092 -0.718 0.018 0.003 0.011
H12 -3.128 -1.086 1.515 0.004 0.004 -0.001
H13 -3.159 0.259 2.642 -0.019 0.025 0.009
H14 -2.273 -1.224 3.072 0.001 0.000 0.001
H15 0.361 1.432 0.551 0.007 -0.003 0.001
H16 -0.835 2.467 -0.250 0.010 -0.028 0.002
H17 0.535 1.402 -2.021 -1.761 -1.405 1.323
H18 -1.198 0.766 -1.989 0.050 0.049 -0.059
H19 -0.467 -1.284 -0.712 -0.007 0.018 -0.001
H20 0.258 -1.124 -2.302 -0.003 -0.015 -0.008
H21 1.606 -0.435 0.344 -0.003 -0.005 -0.017
H22 1.906 -1.863 -0.653 -0.002 0.005 0.004

O/C(=C/c1ccc(F)cc1)CCCl:

atom x y z Fx Fy Fz
O1 1.142 3.017 -0.492 0.026 -0.032 -0.019
C2 0.544 1.794 -0.338 -0.102 -0.030 0.045
C3 1.173 0.646 -0.630 -3.295 -0.190 1.411
C4 0.634 -0.714 -0.491 -0.074 -0.006 0.025
C5 -0.115 -1.128 0.614 -0.012 -0.066 -0.020
C6 -0.613 -2.424 0.705 0.008 0.041 0.015
C7 -0.338 -3.312 -0.316 0.007 0.016 0.002
F8 -0.811 -4.566 -0.233 -0.004 -0.019 -0.003
C9 0.423 -2.954 -1.414 0.004 -0.018 -0.018
C10 0.905 -1.655 -1.492 -0.006 0.011 0.046
C11 -0.855 1.964 0.155 -0.016 -0.008 0.014
C12 -0.869 2.437 1.599 0.012 0.034 -0.004
Cl13 -2.545 2.666 2.169 -0.006 -0.005 0.000
H14 2.046 2.890 -0.790 0.000 0.019 0.007
H15 2.089 0.714 -1.024 3.456 0.235 -1.490
H16 -0.296 -0.443 1.429 -0.003 0.019 0.016
H17 -1.191 -2.746 1.558 0.000 -0.006 -0.005
H18 0.624 -3.681 -2.187 0.000 0.005 0.004
H19 1.496 -1.360 -2.348 0.007 0.003 -0.024
H20 -1.347 2.715 -0.464 -0.003 0.012 -0.004
H21 -1.406 1.032 0.059 0.008 0.015 0.001
H22 -0.407 1.711 2.263 0.005 -0.007 0.004
H23 -0.362 3.391 1.705 -0.012 -0.023 -0.003

C=C[C@H](O/C=C/c1ccc(F)cc1)C(F)(F)F:

atom x y z Fx Fy Fz
C1 1.262 0.936 -3.046 0.057 -0.092 0.042
C2 1.244 1.794 -2.030 3.017 -5.578 0.434
C3 1.945 1.533 -0.731 0.075 -0.090 -0.042
O4 1.164 1.901 0.386 -0.012 -0.003 0.000
C5 0.221 1.016 0.804 -0.022 -0.002 0.003
C6 -0.140 -0.134 0.224 0.012 0.012 -0.001
C7 -1.149 -1.032 0.800 -0.001 0.007 0.000
C8 -1.391 -1.105 2.176 -0.004 -0.012 0.015
C9 -2.369 -1.947 2.689 0.002 0.014 -0.002
C10 -3.095 -2.732 1.813 0.001 -0.012 -0.024
F11 -4.035 -3.557 2.305 -0.003 0.000 0.006
C12 -2.872 -2.710 0.449 0.011 0.020 0.030
C13 -1.896 -1.855 -0.047 0.004 -0.011 -0.032
C14 3.213 2.370 -0.612 -0.001 -0.045 0.023
F15 3.828 2.151 0.549 0.006 0.002 -0.007
F16 2.961 3.675 -0.701 -0.010 0.020 -0.018
F17 4.064 2.048 -1.590 -0.008 0.010 0.009
H18 1.777 -0.013 -2.971 0.000 -0.005 -0.024
H19 0.772 1.162 -3.981 -0.008 0.010 0.004
H20 0.791 2.631 -2.093 -3.121 5.766 -0.450
H21 2.258 0.488 -0.657 0.011 0.003 0.021
H22 -0.239 1.375 1.714 0.006 0.000 0.001
H23 0.272 -0.419 -0.734 0.002 -0.007 0.005
H24 -0.794 -0.518 2.860 -0.005 -0.001 -0.007
H25 -2.558 -2.013 3.750 -0.002 0.001 0.002
H26 -3.453 -3.346 -0.201 -0.010 -0.007 -0.007
H27 -1.716 -1.820 -1.114 0.001 0.001 0.017

CC(=O)COC(=O)/C=C\C#N:

atom x y z Fx Fy Fz
C1 2.226 -1.611 -1.644 0.009 -0.003 0.001
C2 0.964 -1.078 -1.025 -0.019 -0.017 -0.021
O3 -0.132 -1.241 -1.499 0.015 0.003 0.014
C4 1.159 -0.294 0.264 0.004 0.012 -0.016
O5 -0.062 0.261 0.721 -0.083 0.013 0.042
C6 -0.526 1.270 -0.027 0.011 0.267 -0.279
O7 0.083 1.784 -0.930 0.035 -0.047 0.033
C8 -1.876 1.716 0.383 -1.648 3.220 -2.298
C9 -2.629 1.220 1.374 -0.113 0.210 -0.148
C10 -2.277 0.153 2.259 0.020 0.028 -0.056
N11 -2.087 -0.693 3.026 0.009 -0.014 0.019
H12 1.977 -2.315 -2.432 0.002 0.005 0.004
H13 2.788 -0.777 -2.067 -0.002 -0.002 -0.003
H14 2.858 -2.088 -0.897 -0.004 0.003 0.000
H15 1.494 -0.967 1.051 -0.006 0.006 0.004
H16 1.907 0.484 0.110 0.001 -0.003 0.000
H17 -2.378 2.773 -0.393 1.782 -3.677 2.684
H18 -3.606 1.647 1.551 -0.014 -0.005 0.020